## Conformers (calculated, isolated molecules, atoms numbered as in the SMILES, hydrogens last, ±0.1 kcal/mol)

### OCCc1ncnc2c1CCNC2

conformer,shape,ΔE (kcal/mol)
1,H14-O1-C2-C3 66°; O1-C2-C3-C4 -65°; C2-C3-C4-N5 7°; hydrogen bond O1-H···N5 2.11 Å,0.00
2,H14-O1-C2-C3 65°; O1-C2-C3-C4 -67°; C2-C3-C4-N5 14°; hydrogen bond O1-H···N5 2.09 Å,0.16
3,H14-O1-C2-C3 171°; O1-C2-C3-C4 -66°; C2-C3-C4-N5 -78°,1.95

### OCCc1ncncc1B(O)O

conformer,shape,ΔE (kcal/mol)
1,H13-O1-C2-C3 -88°; O1-C2-C3-C4 62°; C2-C3-C4-N5 97°; C8-C9-B10-O11 -38°; C9-B10-O11-H20 178°,0.00
2,H13-O1-C2-C3 -159°; O1-C2-C3-C4 67°; C2-C3-C4-N5 97°; C8-C9-B10-O11 -34°; C9-B10-O11-H20 175°,0.12
3,H13-O1-C2-C3 -66°; O1-C2-C3-C4 179°; C2-C3-C4-N5 -89°; C8-C9-B10-O11 170°; C9-B10-O11-H20 -180°,0.66
4,H13-O1-C2-C3 -64°; O1-C2-C3-C4 178°; C2-C3-C4-N5 92°; C8-C9-B10-O11 7°; C9-B10-O11-H20 -178°,0.76
5,H13-O1-C2-C3 -180°; O1-C2-C3-C4 -180°; C2-C3-C4-N5 -1°; C8-C9-B10-O11 -177°; C9-B10-O11-H20 -180°,1.21

### OCCc1ncncn1

conformer,shape,ΔE (kcal/mol)
1,H10-O1-C2-C3 64°; O1-C2-C3-C4 -68°; C2-C3-C4-N5 18°; hydrogen bond O1-H···N5 2.12 Å,0.00
2,H10-O1-C2-C3 -55°; O1-C2-C3-C4 -55°; C2-C3-C4-N5 -72°,2.16
3,H10-O1-C2-C3 68°; O1-C2-C3-C4 180°; C2-C3-C4-N5 86°,2.75
4,H10-O1-C2-C3 180°; O1-C2-C3-C4 -180°; C2-C3-C4-N5 88°,2.79

### OCCc1ncsn1

conformer,shape,ΔE (kcal/mol)
1,H9-O1-C2-C3 -55°; O1-C2-C3-C4 70°; C2-C3-C4-N5 -41°; hydrogen bond O1-H···N5 2.08 Å,0.00
2,H9-O1-C2-C3 -66°; O1-C2-C3-C4 65°; C2-C3-C4-N5 170°; hydrogen bond O1-H···N8 2.17 Å,0.04
3,H9-O1-C2-C3 -173°; O1-C2-C3-C4 64°; C2-C3-C4-N5 53°,2.47
4,H9-O1-C2-C3 178°; O1-C2-C3-C4 -178°; C2-C3-C4-N5 66°,2.62
5,H9-O1-C2-C3 71°; O1-C2-C3-C4 -179°; C2-C3-C4-N5 71°,2.70

### OCCc1nn([C@@H](Cc2ccns2)OC(F)(F)F)cc1Cl

conformer,shape,ΔE (kcal/mol)
1,H22-O1-C2-C3 -176°; O1-C2-C3-C4 -62°; C2-C3-C4-N5 106°; N5-N6-C7-C8 -47°; N6-C7-C8-C9 -62°,0.00
2,H22-O1-C2-C3 -54°; O1-C2-C3-C4 68°; C2-C3-C4-N5 -37°; N5-N6-C7-C8 71°; N6-C7-C8-C9 53°; hydrogen bond O1-H···N5 2.08 Å,0.37
3,H22-O1-C2-C3 -50°; O1-C2-C3-C4 67°; C2-C3-C4-N5 -45°; N5-N6-C7-C8 77°; N6-C7-C8-C9 53°; hydrogen bond O1-H···N5 2.06 Å,0.44
4,H22-O1-C2-C3 64°; O1-C2-C3-C4 -65°; C2-C3-C4-N5 14°; N5-N6-C7-C8 101°; N6-C7-C8-C9 -171°; hydrogen bond O1-H···N5 2.13 Å,0.81
5,H22-O1-C2-C3 68°; O1-C2-C3-C4 179°; C2-C3-C4-N5 -97°; N5-N6-C7-C8 107°; N6-C7-C8-C9 -56°,1.80

### OCCc1nn[nH]c1F

conformer,shape,ΔE (kcal/mol)
1,H10-O1-C2-C3 59°; O1-C2-C3-C4 -68°; C2-C3-C4-N5 35°; hydrogen bond O1-H···N5 2.10 Å,0.00
2,H10-O1-C2-C3 -171°; O1-C2-C3-C4 65°; C2-C3-C4-N5 76°,2.05
3,H10-O1-C2-C3 -69°; O1-C2-C3-C4 -61°; C2-C3-C4-N5 -91°,2.44
4,H10-O1-C2-C3 174°; O1-C2-C3-C4 -179°; C2-C3-C4-N5 62°,2.55